# Conformers, computed (isolated molecules, atoms numbered as in the SMILES, hydrogens last, from a machine-learned potential, ±0.4 kJ/mol)

## CO[C@H]1CC[C@](C)(/C(=N/c2ccccc2)[N+](=O)[O-])[C@@H](F)C1

conformer: shape, energy above the lowest (kJ/mol)
1: C1-O2-C3-C4 166°; C5-C6-C8-N9 -89°; C8-N9-C10-C11 -60°; C6-C8-N16-O17 108°; O2 on C3 equatorial; C7 on C6 axial; C8 on C6 equatorial; F20 on C19 equatorial, 0.00
2: C1-O2-C3-C4 72°; C5-C6-C8-N9 -86°; C8-N9-C10-C11 -59°; C6-C8-N16-O17 -72°; O2 on C3 equatorial; C7 on C6 axial; C8 on C6 equatorial; F20 on C19 equatorial, 0.20
3: C1-O2-C3-C4 73°; C5-C6-C8-N9 136°; C8-N9-C10-C11 -61°; C6-C8-N16-O17 -75°; O2 on C3 equatorial; C7 on C6 axial; C8 on C6 equatorial; F20 on C19 equatorial, 2.12
4: C1-O2-C3-C4 165°; C5-C6-C8-N9 97°; C8-N9-C10-C11 61°; C6-C8-N16-O17 -110°; O2 on C3 equatorial; C7 on C6 axial; C8 on C6 equatorial; F20 on C19 equatorial, 3.79
5: C1-O2-C3-C4 72°; C5-C6-C8-N9 13°; C8-N9-C10-C11 -63°; C6-C8-N16-O17 103°; O2 on C3 equatorial; C7 on C6 axial; C8 on C6 equatorial; F20 on C19 equatorial, 5.85

## CO[C@H]1CC[C@](C)(/C(=N\c2ccccc2)[N+](=O)[O-])[C@H](F)C1

1: C1-O2-C3-C4 72°; C5-C6-C8-N9 -157°; C8-N9-C10-C11 -84°; C6-C8-N16-O17 75°; O2 on C3 equatorial; C7 on C6 axial; C8 on C6 equatorial; F20 on C19 axial, 0.00
2: C1-O2-C3-C4 162°; C5-C6-C8-N9 -157°; C8-N9-C10-C11 -85°; C6-C8-N16-O17 -104°; O2 on C3 equatorial; C7 on C6 axial; C8 on C6 equatorial; F20 on C19 axial, 0.77
3: C1-O2-C3-C4 75°; C5-C6-C8-N9 -20°; C8-N9-C10-C11 -82°; C6-C8-N16-O17 -108°; O2 on C3 equatorial; C7 on C6 axial; C8 on C6 equatorial; F20 on C19 axial, 2.85
4: C1-O2-C3-C4 164°; C5-C6-C8-N9 -20°; C8-N9-C10-C11 -84°; C6-C8-N16-O17 -108°; O2 on C3 equatorial; C7 on C6 axial; C8 on C6 equatorial; F20 on C19 axial, 3.49
5: C1-O2-C3-C4 74°; C5-C6-C8-N9 34°; C8-N9-C10-C11 81°; C6-C8-N16-O17 -55°; O2 on C3 equatorial; C7 on C6 axial; C8 on C6 equatorial; F20 on C19 axial, 5.83

## CO[C@H]1CC[C@](C)(/C(=N\c2ccccc2)[N+](=O)[O-])[C@@H](F)C1

1: C1-O2-C3-C4 170°; C5-C6-C8-N9 -85°; C8-N9-C10-C11 -99°; C6-C8-N16-O17 -74°; O2 on C3 equatorial; C7 on C6 axial; C8 on C6 equatorial; F20 on C19 equatorial, 0.00
2: C1-O2-C3-C4 165°; C5-C6-C8-N9 143°; C8-N9-C10-C11 -106°; C6-C8-N16-O17 -74°; O2 on C3 equatorial; C7 on C6 axial; C8 on C6 equatorial; F20 on C19 equatorial, 0.95
3: C1-O2-C3-C4 176°; C5-C6-C8-N9 32°; C8-N9-C10-C11 76°; C6-C8-N16-O17 -74°; O2 on C3 axial; C7 on C6 equatorial; C8 on C6 axial; F20 on C19 axial, 3.17

## O=C(O)c1cccc(NCC2CC2)c1

1: O1-C2-O3-H15 0°; O1-C2-C4-C5 -179°; C7-C8-N9-C10 165°; C8-N9-C10-C11 -175°; N9-C10-C11-C12 81°, 0.00
2: O1-C2-O3-H15 0°; O1-C2-C4-C5 177°; C7-C8-N9-C10 -19°; C8-N9-C10-C11 -174°; N9-C10-C11-C12 81°, 0.83
3: O1-C2-O3-H15 0°; O1-C2-C4-C5 1°; C7-C8-N9-C10 165°; C8-N9-C10-C11 -175°; N9-C10-C11-C12 81°, 1.15
4: O1-C2-O3-H15 0°; O1-C2-C4-C5 179°; C7-C8-N9-C10 -166°; C8-N9-C10-C11 170°; N9-C10-C11-C12 148°, 3.03
5: O1-C2-O3-H15 0°; O1-C2-C4-C5 178°; C7-C8-N9-C10 -26°; C8-N9-C10-C11 -65°; N9-C10-C11-C12 -82°, 3.59

## C#CC[P@H]Oc1ccccc1

1: C2-C3-P4-O5 162°; C3-P4-O5-C6 -54°; P4-O5-C6-C7 -20°, 0.00
2: C2-C3-P4-O5 161°; C3-P4-O5-C6 103°; P4-O5-C6-C7 156°, 2.02
3: C2-C3-P4-O5 164°; C3-P4-O5-C6 166°; P4-O5-C6-C7 30°, 2.55
4: C2-C3-P4-O5 -81°; C3-P4-O5-C6 118°; P4-O5-C6-C7 141°, 2.61
5: C2-C3-P4-O5 46°; C3-P4-O5-C6 85°; P4-O5-C6-C7 -119°, 4.55

## CCc1ccc(C(C)C)s1

1: C1-C2-C3-C4 -111°; C5-C6-C7-C8 125°, 0.00
2: C1-C2-C3-C4 -117°; C5-C6-C7-C8 -54°, 2.82